Bond lengths and angles (calculated, isolated molecules, atoms numbered as in the SMILES, hydrogens last):

Cc1ccc(-c2ccccc2)nn1

{"bond": "C1-C2", "length_angstrom": 1.497}
{"bond": "C2:C3", "length_angstrom": 1.400}
{"bond": "C3:C4", "length_angstrom": 1.371}
{"bond": "C4:C5", "length_angstrom": 1.403}
{"bond": "C5-C6", "length_angstrom": 1.479}
{"bond": "C6:C7", "length_angstrom": 1.396}
{"bond": "C7:C8", "length_angstrom": 1.390}
{"bond": "C8:C9", "length_angstrom": 1.390}
{"bond": "C9:C10", "length_angstrom": 1.392}
{"bond": "C10:C11", "length_angstrom": 1.388}
{"bond": "C5:N12", "length_angstrom": 1.333}
{"bond": "N12:N13", "length_angstrom": 1.333}
{"bond": "N13:C2", "length_angstrom": 1.331}
{"bond": "C11:C6", "length_angstrom": 1.397}

{"angle": "C1-C2-C3", "value_degrees": 121.7}
{"angle": "C1-C2-N13", "value_degrees": 116.6}
{"angle": "C3-C2-N13", "value_degrees": 121.8}
{"angle": "C2-C3-C4", "value_degrees": 118.0}
{"angle": "C3-C4-C5", "value_degrees": 117.7}
{"angle": "C4-C5-C6", "value_degrees": 121.9}
{"angle": "C4-C5-N12", "value_degrees": 121.7}
{"angle": "C6-C5-N12", "value_degrees": 116.4}
{"angle": "C5-C6-C7", "value_degrees": 120.9}
{"angle": "C5-C6-C11", "value_degrees": 120.0}
{"angle": "C7-C6-C11", "value_degrees": 119.1}
{"angle": "C6-C7-C8", "value_degrees": 120.5}
{"angle": "C7-C8-C9", "value_degrees": 120.1}
{"angle": "C8-C9-C10", "value_degrees": 119.7}

CN(C)[SiH2]COC(F)(F)F

{"bond": "C1-N2", "length_angstrom": 1.451}
{"bond": "N2-C3", "length_angstrom": 1.450}
{"bond": "N2-Si4", "length_angstrom": 1.700}
{"bond": "Si4-C5", "length_angstrom": 1.890}
{"bond": "C5-O6", "length_angstrom": 1.448}
{"bond": "O6-C7", "length_angstrom": 1.336}
{"bond": "C7-F8", "length_angstrom": 1.322}
{"bond": "C7-F9", "length_angstrom": 1.339}
{"bond": "C7-F10", "length_angstrom": 1.338}

{"angle": "C1-N2-C3", "value_degrees": 113.2}
{"angle": "C1-N2-Si4", "value_degrees": 121.6}
{"angle": "C3-N2-Si4", "value_degrees": 121.8}
{"angle": "N2-Si4-C5", "value_degrees": 115.2}
{"angle": "Si4-C5-O6", "value_degrees": 107.1}
{"angle": "C5-O6-C7", "value_degrees": 115.0}
{"angle": "O6-C7-F8", "value_degrees": 108.5}
{"angle": "O6-C7-F9", "value_degrees": 112.6}
{"angle": "O6-C7-F10", "value_degrees": 112.7}
{"angle": "F8-C7-F9", "value_degrees": 108.1}
{"angle": "F8-C7-F10", "value_degrees": 108.3}
{"angle": "F9-C7-F10", "value_degrees": 106.4}

C#Cc1ccc(Br)c(/N=C/[C@@H]2CCCS[C@H](C(C)C)C2)n1

{"bond": "C1#C2", "length_angstrom": 1.206}
{"bond": "C2-C3", "length_angstrom": 1.435}
{"bond": "C3:C4", "length_angstrom": 1.393}
{"bond": "C4:C5", "length_angstrom": 1.388}
{"bond": "C5:C6", "length_angstrom": 1.383}
{"bond": "C6-Br7", "length_angstrom": 1.879}
{"bond": "C6:C8", "length_angstrom": 1.402}
{"bond": "C8-N9", "length_angstrom": 1.402}
{"bond": "N9=C10", "length_angstrom": 1.274}
{"bond": "C10-C11", "length_angstrom": 1.497}
{"bond": "C11-C12", "length_angstrom": 1.541}
{"bond": "C12-C13", "length_angstrom": 1.525}
{"bond": "C13-C14", "length_angstrom": 1.525}
{"bond": "C14-S15", "length_angstrom": 1.808}
{"bond": "S15-C16", "length_angstrom": 1.840}
{"bond": "C16-C17", "length_angstrom": 1.539}
{"bond": "C17-C18", "length_angstrom": 1.523}
{"bond": "C17-C19", "length_angstrom": 1.526}
{"bond": "C16-C20", "length_angstrom": 1.522}
{"bond": "C8:N21", "length_angstrom": 1.330}
{"bond": "N21:C3", "length_angstrom": 1.341}
{"bond": "C20-C11", "length_angstrom": 1.536}

{"angle": "C1-C2-C3", "value_degrees": 178.4}
{"angle": "C2-C3-C4", "value_degrees": 120.1}
{"angle": "C2-C3-N21", "value_degrees": 117.0}
{"angle": "C4-C3-N21", "value_degrees": 122.9}
{"angle": "C3-C4-C5", "value_degrees": 118.5}
{"angle": "C4-C5-C6", "value_degrees": 118.6}
{"angle": "C5-C6-Br7", "value_degrees": 120.0}
{"angle": "C5-C6-C8", "value_degrees": 119.4}
{"angle": "Br7-C6-C8", "value_degrees": 120.6}
{"angle": "C6-C8-N9", "value_degrees": 118.8}
{"angle": "C6-C8-N21", "value_degrees": 121.9}
{"angle": "N9-C8-N21", "value_degrees": 119.3}
{"angle": "C8-N9-C10", "value_degrees": 117.4}
{"angle": "N9-C10-C11", "value_degrees": 122.6}

C#Cc1ccc(Br)c(/N=C\[C@@H]2CCCS[C@H](C(C)C)C2)n1

{"bond": "C1#C2", "length_angstrom": 1.207}
{"bond": "C2-C3", "length_angstrom": 1.435}
{"bond": "C3:C4", "length_angstrom": 1.392}
{"bond": "C4:C5", "length_angstrom": 1.389}
{"bond": "C5:C6", "length_angstrom": 1.382}
{"bond": "C6-Br7", "length_angstrom": 1.878}
{"bond": "C6:C8", "length_angstrom": 1.403}
{"bond": "C8-N9", "length_angstrom": 1.398}
{"bond": "N9=C10", "length_angstrom": 1.274}
{"bond": "C10-C11", "length_angstrom": 1.502}
{"bond": "C11-C12", "length_angstrom": 1.534}
{"bond": "C12-C13", "length_angstrom": 1.524}
{"bond": "C13-C14", "length_angstrom": 1.525}
{"bond": "C14-S15", "length_angstrom": 1.811}
{"bond": "S15-C16", "length_angstrom": 1.825}
{"bond": "C16-C17", "length_angstrom": 1.537}
{"bond": "C17-C18", "length_angstrom": 1.524}
{"bond": "C17-C19", "length_angstrom": 1.524}
{"bond": "C16-C20", "length_angstrom": 1.524}
{"bond": "C8:N21", "length_angstrom": 1.331}
{"bond": "N21:C3", "length_angstrom": 1.343}
{"bond": "C20-C11", "length_angstrom": 1.544}

{"angle": "C1-C2-C3", "value_degrees": 178.7}
{"angle": "C2-C3-C4", "value_degrees": 120.2}
{"angle": "C2-C3-N21", "value_degrees": 116.7}
{"angle": "C4-C3-N21", "value_degrees": 123.1}
{"angle": "C3-C4-C5", "value_degrees": 118.3}
{"angle": "C4-C5-C6", "value_degrees": 118.7}
{"angle": "C5-C6-Br7", "value_degrees": 120.3}
{"angle": "C5-C6-C8", "value_degrees": 119.4}
{"angle": "Br7-C6-C8", "value_degrees": 120.3}
{"angle": "C6-C8-N9", "value_degrees": 119.9}
{"angle": "C6-C8-N21", "value_degrees": 121.9}
{"angle": "N9-C8-N21", "value_degrees": 118.1}
{"angle": "C8-N9-C10", "value_degrees": 119.8}
{"angle": "N9-C10-C11", "value_degrees": 128.4}